## Conformers, calculated (gas phase, atoms numbered as in the SMILES, hydrogens last, from a machine-learned potential, ±0.1 kcal/mol)

### CCCC(=O)/C=C(\O)CC

conformer  shape                                                                                                                      ΔE (kcal/mol)
1          C1-C2-C3-C4 70°; C2-C3-C4-O5 18°; C3-C4-C6-C7 -179°; C6-C7-O8-H19 0°; C6-C7-C9-C10 115°; hydrogen bond O8-H···O5 1.64 Å    0.00
2          C1-C2-C3-C4 69°; C2-C3-C4-O5 20°; C3-C4-C6-C7 -177°; C6-C7-O8-H19 0°; C6-C7-C9-C10 -114°; hydrogen bond O8-H···O5 1.64 Å   0.01
3          C1-C2-C3-C4 -180°; C2-C3-C4-O5 2°; C3-C4-C6-C7 -179°; C6-C7-O8-H19 0°; C6-C7-C9-C10 -113°; hydrogen bond O8-H···O5 1.65 Å  0.08
4          C1-C2-C3-C4 -69°; C2-C3-C4-O5 -19°; C3-C4-C6-C7 178°; C6-C7-O8-H19 0°; C6-C7-C9-C10 1°; hydrogen bond O8-H···O5 1.65 Å     0.12
5          C1-C2-C3-C4 -179°; C2-C3-C4-O5 63°; C3-C4-C6-C7 179°; C6-C7-O8-H19 0°; C6-C7-C9-C10 2°; hydrogen bond O8-H···O5 1.62 Å     0.61

### CCCC(=O)/C=C(/O)CC(=O)O

conformer  shape                                                                                                                          ΔE (kcal/mol)
1          C1-C2-C3-C4 -72°; C2-C3-C4-O5 -9°; C3-C4-C6-C7 173°; C6-C7-O8-H21 167°; C6-C7-C9-C10 -155°; hydrogen bond O8-H···O11 1.76 Å    0.00
2          C1-C2-C3-C4 70°; C2-C3-C4-O5 19°; C3-C4-C6-C7 164°; C6-C7-O8-H21 -173°; C6-C7-C9-C10 95°; hydrogen bond O12-H···O5 1.75 Å      0.15
3          C1-C2-C3-C4 -177°; C2-C3-C4-O5 68°; C3-C4-C6-C7 -179°; C6-C7-O8-H21 -176°; C6-C7-C9-C10 172°; hydrogen bond O8-H···O11 1.73 Å  0.74
4          C1-C2-C3-C4 -179°; C2-C3-C4-O5 2°; C3-C4-C6-C7 163°; C6-C7-O8-H21 -5°; C6-C7-C9-C10 90°; hydrogen bond O12-H···O5 1.72 Å       1.08
5          C1-C2-C3-C4 -180°; C2-C3-C4-O5 92°; C3-C4-C6-C7 -165°; C6-C7-O8-H21 5°; C6-C7-C9-C10 -91°; hydrogen bond O12-H···O5 1.72 Å     1.55

### CCCC(=O)/C=C(\O)CC(=O)O

conformer  shape                                                                                                                       ΔE (kcal/mol)
1          C1-C2-C3-C4 -71°; C2-C3-C4-O5 -14°; C3-C4-C6-C7 180°; C6-C7-O8-H21 1°; C6-C7-C9-C10 -105°; hydrogen bond O8-H···O5 1.66 Å   0.00
2          C1-C2-C3-C4 -70°; C2-C3-C4-O5 -19°; C3-C4-C6-C7 178°; C6-C7-O8-H21 -1°; C6-C7-C9-C10 121°; hydrogen bond O8-H···O5 1.65 Å   0.08
3          C1-C2-C3-C4 -180°; C2-C3-C4-O5 4°; C3-C4-C6-C7 -180°; C6-C7-O8-H21 1°; C6-C7-C9-C10 -121°; hydrogen bond O8-H···O5 1.66 Å   0.11
4          C1-C2-C3-C4 71°; C2-C3-C4-O5 12°; C3-C4-C6-C7 -178°; C6-C7-O8-H21 0°; C6-C7-C9-C10 -3°; hydrogen bond O8-H···O5 1.64 Å      0.32
5          C1-C2-C3-C4 -179°; C2-C3-C4-O5 -104°; C3-C4-C6-C7 -179°; C6-C7-O8-H21 0°; C6-C7-C9-C10 -7°; hydrogen bond O8-H···O5 1.63 Å  0.68

### CCCC(=O)/C=C(/O)F

conformer  shape                                                                   ΔE (kcal/mol)
1          C1-C2-C3-C4 -180°; C2-C3-C4-O5 0°; C3-C4-C6-C7 0°; C6-C7-O8-H18 0°      0.00
2          C1-C2-C3-C4 73°; C2-C3-C4-O5 7°; C3-C4-C6-C7 -3°; C6-C7-O8-H18 0°       0.09
3          C1-C2-C3-C4 180°; C2-C3-C4-O5 0°; C3-C4-C6-C7 -1°; C6-C7-O8-H18 179°    0.11
4          C1-C2-C3-C4 -180°; C2-C3-C4-O5 -98°; C3-C4-C6-C7 2°; C6-C7-O8-H18 -1°   0.56
5          C1-C2-C3-C4 178°; C2-C3-C4-O5 -1°; C3-C4-C6-C7 176°; C6-C7-O8-H18 178°  0.71

### CCCC(=O)/C=C(\O)NC(C)=O

conformer  shape                                                                                                                   ΔE (kcal/mol)
1          C1-C2-C3-C4 -68°; C2-C3-C4-O5 -30°; C3-C4-C6-C7 178°; C6-C7-O8-H21 0°; C6-C7-N9-C10 0°; hydrogen bond O8-H···O5 1.54 Å  0.00
2          C1-C2-C3-C4 69°; C2-C3-C4-O5 20°; C3-C4-C6-C7 -178°; C6-C7-O8-H21 0°; C6-C7-N9-C10 0°; hydrogen bond O8-H···O5 1.55 Å   0.09
3          C1-C2-C3-C4 -180°; C2-C3-C4-O5 -4°; C3-C4-C6-C7 179°; C6-C7-O8-H21 0°; C6-C7-N9-C10 1°; hydrogen bond O8-H···O5 1.55 Å  0.14
4          C1-C2-C3-C4 -179°; C2-C3-C4-O5 96°; C3-C4-C6-C7 178°; C6-C7-O8-H21 0°; C6-C7-N9-C10 1°; hydrogen bond O8-H···O5 1.54 Å  0.24
5          C1-C2-C3-C4 -61°; C2-C3-C4-O5 110°; C3-C4-C6-C7 178°; C6-C7-O8-H21 0°; C6-C7-N9-C10 2°; hydrogen bond O8-H···O5 1.55 Å  0.26

### CCCC(=O)/C=C(/O)OC(C)=O

conformer  shape                                                                                                                        ΔE (kcal/mol)
1          C1-C2-C3-C4 -71°; C2-C3-C4-O5 -14°; C3-C4-C6-C7 -179°; C6-C7-O8-H21 177°; C6-C7-O9-C10 -63°                                  0.00
2          C1-C2-C3-C4 -179°; C2-C3-C4-O5 3°; C3-C4-C6-C7 177°; C6-C7-O8-H21 -177°; C6-C7-O9-C10 63°                                    0.02
3          C1-C2-C3-C4 71°; C2-C3-C4-O5 11°; C3-C4-C6-C7 -178°; C6-C7-O8-H21 178°; C6-C7-O9-C10 -178°; hydrogen bond O8-H···O12 1.70 Å  0.75
4          C1-C2-C3-C4 180°; C2-C3-C4-O5 -2°; C3-C4-C6-C7 180°; C6-C7-O8-H21 -178°; C6-C7-O9-C10 178°; hydrogen bond O8-H···O12 1.70 Å  0.81
5          C1-C2-C3-C4 179°; C2-C3-C4-O5 97°; C3-C4-C6-C7 178°; C6-C7-O8-H21 169°; C6-C7-O9-C10 -169°; hydrogen bond O8-H···O12 1.71 Å  1.41